## Calculated bond strengths (isolated molecules, 298.15 K, machine-learned potential, ±2 kJ/mol)

### NCBCc1cccs1

| bond | radicals formed | bond dissociation enthalpy (kJ/mol) |
| --- | --- | --- |
| C-H | NCBCc1cc[c]s1 + hydrogen atom ([H]) | 492.1 |
| C-H | NCBCc1[c]ccs1 + hydrogen atom ([H]) | 482.8 |
| C-H | NCBCc1c[c]cs1 + hydrogen atom ([H]) | 482.3 |
| B-H | NC[B]Cc1cccs1 + hydrogen atom ([H]) | 439.0 |
| C-C | [CH2]BCN + [c]1cccs1 | 423.4 |
| N-H | [NH]CBCc1cccs1 + hydrogen atom ([H]) | 410.4 |
| C-B | [CH2]N + [BH]Cc1cccs1 | 396.5 |
| C-B | [BH]CN + [CH2]c1cccs1 | 373.5 |
| C-H | NCB[CH]c1cccs1 + hydrogen atom ([H]) | 323.9 |
| C-N | amino radical ([NH2]) + [CH2]BCc1cccs1 | 319.5 |
| C-H | N[CH]BCc1cccs1 + hydrogen atom ([H]) | 291.8 |

### C=CC(O)C=CN

| bond | radicals formed | bond dissociation enthalpy (kJ/mol) |
| --- | --- | --- |
| C-H | C=CC(O)[C]=CN + hydrogen atom ([H]) | 467.4 |
| C-H | [CH]=CC(O)C=CN + hydrogen atom ([H]) | 465.6 |
| C-H | C=[C]C(O)C=CN + hydrogen atom ([H]) | 456.8 |
| C-H | C=CC(O)C=[C]N + hydrogen atom ([H]) | 451.4 |
| O-H | C=CC([O])C=CN + hydrogen atom ([H]) | 434.1 |
| C-N | [CH]=CC(O)C=C + amino radical ([NH2]) | 432.0 |
| N-H | C=CC(O)C=C[NH] + hydrogen atom ([H]) | 374.7 |
| C-C | C=C[CH]O + [CH]=CN | 349.5 |
| C-C | vinyl radical ([CH]=C) + NC=C[CH]O | 339.0 |
| C-O | C=C[CH]C=CN + hydroxyl radical ([OH]) | 293.0 |
| C-H | C=C[C](O)C=CN + hydrogen atom ([H]) | 291.4 |

### CCC=CC(=O)CC#N

| bond | radicals formed | bond dissociation enthalpy (kJ/mol) |
| --- | --- | --- |
| C-C | [CH2]C(=O)C=CCC + [C]#N | 471.6 |
| C-H | CCC=[C]C(=O)CC#N + hydrogen atom ([H]) | 452.7 |
| C-H | CC[C]=CC(=O)CC#N + hydrogen atom ([H]) | 447.9 |
| C-H | [CH2]CC=CC(=O)CC#N + hydrogen atom ([H]) | 428.4 |
| C-C | ethyl radical ([CH2]C) + [CH]=CC(=O)CC#N | 426.6 |
| C-C | [CH]=CCC + N#CC[C]=O | 418.7 |
| C-H | CCC=CC(=O)[CH]C#N + hydrogen atom ([H]) | 371.8 |
| C-H | C[CH]C=CC(=O)CC#N + hydrogen atom ([H]) | 339.3 |
| C-C | CCC=C[C]=O + [CH2]C#N | 310.8 |
| C-C | methyl radical ([CH3]) + [CH2]C=CC(=O)CC#N | 302.0 |

### CC1CN(C=O)CCO1

| bond | radicals formed | bond dissociation enthalpy (kJ/mol) |
| --- | --- | --- |
| C-H | [CH2]C1CN(C=O)CCO1 + hydrogen atom ([H]) | 431.0 |
| C-H | CC1CN(C=O)C[CH]O1 + hydrogen atom ([H]) | 407.0 |
| C-H | C[C]1CN(C=O)CCO1 + hydrogen atom ([H]) | 403.7 |
| C-H | CC1[CH]N(C=O)CCO1 + hydrogen atom ([H]) | 396.1 |
| C-H | CC1CN([C]=O)CCO1 + hydrogen atom ([H]) | 394.7 |
| C-H | CC1CN(C=O)[CH]CO1 + hydrogen atom ([H]) | 394.7 |
| C-N | CC1C[N]CCO1 + formyl radical ([CH]=O) | 392.7 |
| C-C | methyl radical ([CH3]) + O=CN1C[CH]OCC1 | 377.7 |